Calculated positions (Å) and forces (eV/Å, ±0.009), distorted molecules. Atoms in the order of the SMILES, hydrogens last

N#Cc1ccc(C(=O)CCC(=O)CN)cc1

Energy above the relaxed shape: 0.514 eV

28
positions, forces
N -3.505 5.845 0.306 -0.224 0.431 -0.016
C -2.848 4.902 0.205 0.235 -0.782 0.063
C -2.059 3.693 0.118 -1.739 -0.001 -1.779
C -2.480 2.653 -0.770 -0.528 1.640 0.955
C -1.707 1.535 -0.868 -0.980 -1.465 -1.429
C -0.540 1.378 -0.198 3.039 1.764 2.799
C 0.399 0.190 -0.267 -2.478 0.062 -0.836
O 1.383 0.126 0.407 1.132 -0.062 0.530
C -0.051 -0.925 -1.201 0.011 0.282 0.560
C 0.945 -2.028 -1.156 0.476 -1.421 -0.370
C 1.003 -2.710 0.195 -2.531 0.057 1.777
O -0.032 -2.786 0.903 2.414 0.069 -1.581
C 2.330 -3.285 0.661 -0.397 -0.470 -1.871
N 2.330 -4.021 1.866 -0.056 1.598 2.642
C -0.089 2.441 0.679 -1.752 -0.066 -1.313
C -0.889 3.615 0.800 2.294 -1.884 0.591
H -3.422 2.759 -1.314 0.435 -0.054 0.218
H -2.028 0.713 -1.505 -0.115 0.273 -0.005
H -0.148 -0.489 -2.185 -0.070 -0.031 -0.397
H -1.029 -1.309 -0.889 0.101 0.280 0.022
H 0.686 -2.832 -1.882 0.158 0.486 0.322
H 1.939 -1.677 -1.404 0.208 0.059 -0.140
H 3.013 -2.447 0.699 0.301 0.169 0.090
H 2.684 -3.946 -0.174 -0.114 0.539 0.522
H 1.970 -3.389 2.642 0.736 -1.056 -1.281
H 1.669 -4.761 1.871 -0.605 -0.715 -0.352
H 0.847 2.338 1.198 0.100 -0.027 0.087
H -0.541 4.409 1.429 -0.048 0.325 0.191

CCc1ccc(-c2ccc(C#N)cc2)[nH]1

Energy above the relaxed shape: 6.738 eV

27
positions, forces
C 0.074 0.147 -4.738 4.048 2.669 5.941
C -0.913 -0.076 -3.424 9.542 -0.134 -0.475
C 0.040 0.131 -2.132 3.866 0.324 -9.481
C 1.470 0.372 -2.037 -3.158 -0.704 6.366
C 1.831 0.319 -0.596 -13.069 -1.374 -5.167
C 0.370 0.089 0.021 6.988 0.565 -1.648
C 0.043 -0.063 1.331 -1.995 0.663 6.011
C 1.051 -0.182 2.375 2.893 -2.931 -2.135
C 0.836 -0.437 3.728 -4.833 2.247 -4.927
C -0.452 -0.245 4.185 -2.195 1.320 -0.792
C -0.750 -0.180 5.572 -2.975 -1.737 5.382
N -1.241 -0.351 6.682 2.587 1.151 -5.002
C -1.507 0.097 3.279 -3.391 0.475 -1.047
C -1.342 0.116 1.867 3.449 -0.100 0.413
N -0.436 -0.032 -1.012 -7.133 -1.630 5.979
H 0.676 1.191 -4.701 -1.786 -1.694 0.446
H -0.293 0.190 -5.641 -2.763 -0.374 -4.521
H 0.995 -0.443 -4.740 -0.629 -0.820 0.177
H -1.162 -1.037 -3.574 -2.028 -3.026 0.205
H -1.448 0.720 -3.478 -4.665 4.152 -0.138
H 2.281 0.369 -2.590 2.851 0.302 -3.915
H 2.614 0.413 -0.084 6.270 0.868 3.685
H 2.124 -0.551 1.979 -2.347 1.357 0.842
H 1.409 -0.673 4.459 4.864 -1.459 3.759
H -2.687 0.370 3.601 3.659 -0.876 -0.311
H -2.025 0.465 1.103 -0.731 -0.152 0.654
H -1.475 -0.338 -0.877 2.684 0.919 -0.296

COc1ccc(C[C@H](C)OC(=O)CCF)cc1

Energy above the relaxed shape: 0.550 eV

34
positions, forces
C 0.676 5.690 -0.733 -1.195 -1.690 -1.017
O 1.142 4.623 -1.625 0.383 3.351 0.356
C 0.796 3.394 -1.317 -0.108 -0.848 0.218
C 1.324 2.432 -2.175 0.305 -0.542 -0.510
C 1.015 1.096 -1.997 0.667 0.294 -0.428
C 0.196 0.701 -0.953 -0.272 -0.522 0.669
C -0.100 -0.753 -0.717 -0.829 -0.645 0.492
C 0.666 -1.342 0.475 1.038 1.366 0.733
C 2.200 -1.489 0.228 -2.388 -1.145 -0.507
O 0.154 -2.640 0.812 1.996 0.167 -1.459
C -0.916 -2.672 1.520 -1.803 -2.269 1.162
O -1.525 -1.757 1.971 -0.588 1.815 0.435
C -1.379 -4.104 1.786 0.358 -0.182 -0.432
C -2.862 -4.255 1.603 0.124 -0.588 -0.876
F -3.173 -4.092 0.249 0.051 0.088 0.133
C -0.305 1.656 -0.076 1.701 2.089 -2.074
C -0.001 3.051 -0.244 -0.467 -2.318 -0.194
H 1.019 6.625 -1.100 0.674 0.502 -0.401
H 0.991 5.497 0.276 0.228 -0.002 0.402
H -0.428 5.711 -0.791 0.446 -0.030 0.233
H 1.991 2.737 -2.988 -0.372 0.020 0.407
H 1.477 0.363 -2.662 -0.300 0.120 0.187
H -1.192 -0.895 -0.519 0.823 0.133 -0.107
H 0.143 -1.370 -1.577 0.017 0.077 -0.329
H 0.509 -0.672 1.349 0.011 -0.488 -0.462
H 2.285 -2.163 -0.623 0.300 -0.149 0.025
H 2.575 -0.551 -0.075 0.633 1.066 -0.010
H 2.683 -1.921 1.086 0.276 0.079 0.282
H -0.833 -4.788 1.129 -0.182 0.035 0.158
H -1.148 -4.365 2.814 0.169 0.076 0.196
H -3.413 -3.526 2.146 -0.357 0.720 0.460
H -3.220 -5.245 1.872 0.175 -0.095 0.114
H -0.922 1.386 0.693 -1.465 -0.764 1.856
H -0.462 3.768 0.398 -0.045 0.277 0.287

CC(=O)O[C@H](C)C[C@H]1CO1

Energy above the relaxed shape: 0.245 eV

22
positions, forces
C -0.227 3.286 1.580 0.003 0.004 0.019
C -0.074 1.797 1.493 0.043 -0.016 -0.043
O -0.393 1.011 2.351 -0.003 0.004 -0.009
O 0.474 1.441 0.317 0.102 0.145 0.084
C 0.683 0.027 0.106 -0.801 0.017 0.393
C 1.775 -0.083 -0.931 -0.244 -0.140 -0.118
C -0.691 -0.592 -0.264 3.972 -1.342 -4.212
C -0.529 -2.106 -0.404 -0.464 0.393 0.427
C -1.343 -2.877 -1.339 -0.017 -0.118 0.042
O 0.045 -2.650 -1.600 -0.038 0.366 0.097
H -0.670 3.549 2.533 0.000 -0.001 -0.012
H -0.853 3.636 0.762 -0.003 0.007 0.002
H 0.747 3.759 1.474 -0.012 -0.003 -0.001
H 1.000 -0.406 1.055 0.073 0.020 0.029
H 2.688 0.385 -0.569 -0.043 0.011 0.040
H 1.976 -1.128 -1.156 0.004 0.007 0.000
H 1.470 0.409 -1.854 0.007 -0.003 -0.004
H -0.928 -0.217 -1.295 -0.152 -0.121 0.936
H -1.397 -0.356 0.409 -2.458 0.830 2.384
H -0.195 -2.609 0.499 0.022 -0.056 -0.032
H -1.601 -3.903 -1.109 0.000 -0.010 -0.020
H -2.021 -2.352 -1.999 0.008 0.009 0.000